## Calculated reaction enthalpies from bond strengths (gas phase, 298.15 K, bond dissociation enthalpies in kJ/mol, from a machine-learned potential, ±2 kJ/mol)

COC(Br)CCCl + ClCl → COC(Br)C(Cl)CCl + Cl: ΔH -109 kJ/mol
  broken: C-H in COC(Br)CCCl 410, Cl-Cl in ClCl 242
  formed: C-Cl in COC(Br)C(Cl)CCl 330, H-Cl in Cl 431